# Bond dissociation enthalpies (calculated, isolated molecules, 298.15 K, some bonds left out, machine-learned potential, ±2 kJ/mol)

## C=CCC(=O)NO

bond,radicals formed,bond dissociation enthalpy (kJ/mol)
N-O,C=CCC([NH])=O + [OH],297
C-N,C=CC[C]=O + [NH]O,327
O-H,C=CCC(=O)N[O] + [H],327
C-H,C=C[CH]C(=O)NO + [H],341
N-H,C=CCC(=O)[N]O + [H],356
C-C,[CH]=C + [CH2]C(=O)NO,402
C-H,C=[C]CC(=O)NO + [H],452
C-H,[CH]=CCC(=O)NO + [H],465

## O=C(Cc1ccc(Cl)cc1)NCOC(F)(F)F

bond,radicals formed,bond dissociation enthalpy (kJ/mol)
C-C,O=[C]NCOC(F)(F)F + [CH2]c1ccc(Cl)cc1,319
C-H,O=C([CH]c1ccc(Cl)cc1)NCOC(F)(F)F + [H],357
C-O,[CH2]NC(=O)Cc1ccc(Cl)cc1 + [O]C(F)(F)F,389
C-H,O=C(Cc1ccc(Cl)cc1)N[CH]OC(F)(F)F + [H],405
C-Cl,O=C(Cc1cc[c]cc1)NCOC(F)(F)F + [Cl],405
C-N,O=[C]Cc1ccc(Cl)cc1 + [NH]COC(F)(F)F,407
C-N,[NH]C(=O)Cc1ccc(Cl)cc1 + [CH2]OC(F)(F)F,412
C-C,[CH2]C(=O)NCOC(F)(F)F + Clc1cc[c]cc1,416
C-O,[O]CNC(=O)Cc1ccc(Cl)cc1 + F[C](F)F,431
N-H,O=C(Cc1ccc(Cl)cc1)[N]COC(F)(F)F + [H],461
C-H,O=C(Cc1[c]cc(Cl)cc1)NCOC(F)(F)F + [H],473
C-H,O=C(Cc1c[c]c(Cl)cc1)NCOC(F)(F)F + [H],480
C-F,O=C(Cc1ccc(Cl)cc1)NCO[C](F)F + [F],534

## CC(C)(C)c1cnc(F)nc1

bond,radicals formed,bond dissociation enthalpy (kJ/mol)
C-C,[CH3] + C[C](C)c1cnc(F)nc1,322
C-C,C[C](C)C + Fc1nc[c]cn1,428
C-H,[CH2]C(C)(C)c1cnc(F)nc1 + [H],430
C-H,CC(C)(C)c1[c]nc(F)nc1 + [H],445
C-F,CC(C)(C)c1cn[c]nc1 + [F],542

## C=CC(=O)OCCC#N

bond,radicals formed,bond dissociation enthalpy (kJ/mol)
C-C,[CH2]OC(=O)C=C + [CH2]C#N,342
C-O,C=CC([O])=O + [CH2]CC#N,376
C-H,C=CC(=O)OC[CH]C#N + [H],395
C-H,C=CC(=O)O[CH]CC#N + [H],415
C-O,C=C[C]=O + N#CCC[O],417
C-C,[CH]=C + N#CCCO[C]=O,445
C-H,[CH]=CC(=O)OCCC#N + [H],472
C-H,C=[C]C(=O)OCCC#N + [H],472
C-C,[CH2]COC(=O)C=C + [C]#N,505

## N#CCC=CCN

bond,radicals formed,bond dissociation enthalpy (kJ/mol)
C-N,[CH2]C=CCC#N + [NH2],300
C-H,N#CCC=C[CH]N + [H],327
C-H,N#C[CH]C=CCN + [H],339
C-C,[CH2]C#N + [CH]=CCN,396
C-C,[CH]=CCC#N + [CH2]N,398
N-H,N#CCC=CC[NH] + [H],418
C-C,[C]#N + [CH2]C=CCN,444
C-H,N#CCC=[C]CN + [H],457
C-H,N#CC[C]=CCN + [H],463

## CCC(O)(NC(C)=O)OC

bond,radicals formed,bond dissociation enthalpy (kJ/mol)
C-O,CCC([O])(O)NC(C)=O + [CH3],365
C-C,[CH2]C + CO[C](O)NC(C)=O,365
C-O,CC[C](O)NC(C)=O + C[O],366
C-C,CCC(O)(N[C]=O)OC + [CH3],376
C-C,[CH3] + [CH2]C(O)(NC(C)=O)OC,387
C-H,[CH2]OC(O)(CC)NC(C)=O + [H],406
C-H,[CH2]C(=O)NC(O)(CC)OC + [H],413
C-N,CCC([NH])(O)OC + C[C]=O,416
C-N,CC[C](O)OC + CC([NH])=O,417
C-H,C[CH]C(O)(NC(C)=O)OC + [H],423
C-H,[CH2]CC(O)(NC(C)=O)OC + [H],424
C-O,CC[C](NC(C)=O)OC + [OH],429
N-H,CCC(O)([N]C(C)=O)OC + [H],458
O-H,CCC([O])(NC(C)=O)OC + [H],474

## CC(C)c1ccc2cccc(N(C)C)c2c1

bond,radicals formed,bond dissociation enthalpy (kJ/mol)
C-N,C[N]c1cccc2ccc(C(C)C)cc12 + [CH3],275
C-C,[CH3] + C[CH]c1ccc2cccc(N(C)C)c2c1,318
C-H,C[C](C)c1ccc2cccc(N(C)C)c2c1 + [H],360
C-H,[CH2]N(C)c1cccc2ccc(C(C)C)cc12 + [H],384
C-N,CC(C)c1ccc2ccc[c]c2c1 + C[N]C,392
C-C,C[CH]C + CN(C)c1cccc2cc[c]cc12,423
C-H,[CH2]C(C)c1ccc2cccc(N(C)C)c2c1 + [H],425
C-H,CC(C)c1[c]c2c(N(C)C)cccc2cc1 + [H],467
C-H,CC(C)c1[c]cc2cccc(N(C)C)c2c1 + [H],468
C-H,CC(C)c1ccc2cc[c]c(N(C)C)c2c1 + [H],469
C-H,CC(C)c1ccc2c[c]cc(N(C)C)c2c1 + [H],470
C-H,CC(C)c1c[c]c2cccc(N(C)C)c2c1 + [H],472
C-H,CC(C)c1ccc2[c]ccc(N(C)C)c2c1 + [H],475